## Conformers (calculated, isolated molecules, atoms numbered as in the SMILES, hydrogens last, ±0.4 kJ/mol)

### CO[C@@H]1C[C@@](F)(C#N)C[C@@H]1[C@@H](C)c1ccncn1

| conformer | shape | energy above the lowest (kJ/mol) |
| --- | --- | --- |
| 1 | C1-O2-C3-C4 -76°; C9-C10-C11-C12 64°; C10-C11-C13-C14 116° | 0.00 |
| 2 | C1-O2-C3-C4 -159°; C9-C10-C11-C12 49°; C10-C11-C13-C14 126° | 8.01 |
| 3 | C1-O2-C3-C4 -87°; C9-C10-C11-C12 57°; C10-C11-C13-C14 -72° | 9.65 |
| 4 | C1-O2-C3-C4 -71°; C9-C10-C11-C12 48°; C10-C11-C13-C14 133° | 13.46 |

### CO[C@@H]1C[C@@](F)(C#N)C[C@@H]1[C@H](C)c1ccncn1

| conformer | shape | energy above the lowest (kJ/mol) |
| --- | --- | --- |
| 1 | C1-O2-C3-C4 -75°; C9-C10-C11-C12 -178°; C10-C11-C13-C14 -124° | 0.00 |
| 2 | C1-O2-C3-C4 -75°; C9-C10-C11-C12 -177°; C10-C11-C13-C14 80° | 6.62 |
| 3 | C1-O2-C3-C4 -80°; C9-C10-C11-C12 -40°; C10-C11-C13-C14 110° | 10.35 |
| 4 | C1-O2-C3-C4 -161°; C9-C10-C11-C12 172°; C10-C11-C13-C14 -124° | 10.89 |